Reaction enthalpies from bond strengths (calculated, isolated molecules, 298.15 K, bond dissociation enthalpies in kcal/mol, ±0.6 kcal/mol)

CC(=O)Nc1cnc(C(C)=O)cn1 + hydrogen ([H][H]) → acetamide (CC(N)=O) + CC(=O)c1cnccn1; broken N-C in CC(=O)Nc1cnc(C(C)=O)cn1 111.2, H-H in hydrogen ([H][H]) 104.1; formed N-H in acetamide (CC(N)=O) 111.6, C-H in CC(=O)c1cnccn1 107.8; ΔH 215.3 - 219.4 = -4.1 kcal/mol